Vibrations (calculated, isolated molecules, harmonic):

CS[C@H]1CC[C@@H](C2CCC2)C1, C10H18S:

Vibrational wavenumbers, cm⁻¹: 8, 63, 71, 110, 139, 160, 176, 206, 261, 326, 342, 386, 449, 477, 620, 647, 740, 750, 788, 807, 864, 887, 912, 934, 937, 951, 958, 965, 974, 992, 992, 1025, 1046, 1065, 1110, 1114, 1140, 1196, 1204, 1214, 1231, 1250, 1257, 1262, 1270, 1276, 1291, 1294, 1312, 1327, 1339, 1345, 1353, 1360, 1409, 1476, 1481, 1490, 1490, 1493, 1496, 1510, 1517, 3017, 3018, 3028, 3034, 3041, 3043, 3048, 3049, 3053, 3067, 3091, 3105, 3109, 3111, 3114, 3128, 3130, 3144
Zero-point energy: 687.1 kJ/mol
Entropy at 298.15 K (vibrations below 60 cm^-1 counted as 60): 456.6 J/(mol K)
Rotational constants (GHz): 2.624, 0.416, 0.380

COc1cc(O)nc2c1[C@H](O)CCC2, C10H13NO3:

Vibrational wavenumbers, cm⁻¹: 69, 88, 112, 184, 194, 199, 245, 261, 275, 280, 351, 382, 391, 443, 472, 509, 515, 538, 560, 594, 646, 676, 707, 748, 816, 837, 860, 884, 919, 962, 1004, 1016, 1036, 1092, 1111, 1143, 1172, 1182, 1184, 1202, 1213, 1220, 1256, 1276, 1288, 1303, 1353, 1368, 1386, 1398, 1421, 1424, 1473, 1479, 1486, 1500, 1504, 1507, 1512, 1521, 1647, 1659, 3022, 3024, 3035, 3039, 3051, 3095, 3100, 3104, 3109, 3166, 3244, 3786, 3824
Zero-point energy: 590.1 kJ/mol
Entropy at 298.15 K (vibrations below 60 cm^-1 counted as 60): 453.2 J/(mol K)
Rotational constants (GHz): 0.909, 0.664, 0.403